Conformers (computed, isolated molecules, atoms numbered as in the SMILES, hydrogens last, ±0.4 kJ/mol)

CSC/N=C\CC(C)C

conformer: shape | ΔE (kJ/mol)
1: C1-S2-C3-N4 61°; S2-C3-N4-C5 84°; N4-C5-C6-C7 -138°; C5-C6-C7-C8 64° | 0.00
2: C1-S2-C3-N4 -63°; S2-C3-N4-C5 -82°; N4-C5-C6-C7 -114°; C5-C6-C7-C8 -170° | 0.65
3: C1-S2-C3-N4 -62°; S2-C3-N4-C5 -108°; N4-C5-C6-C7 80°; C5-C6-C7-C8 59° | 1.61
4: C1-S2-C3-N4 62°; S2-C3-N4-C5 76°; N4-C5-C6-C7 -111°; C5-C6-C7-C8 173° | 2.82
5: C1-S2-C3-N4 68°; S2-C3-N4-C5 -110°; N4-C5-C6-C7 -106°; C5-C6-C7-C8 67° | 3.08

CSC/N=C\CCO

1: C1-S2-C3-N4 54°; S2-C3-N4-C5 78°; N4-C5-C6-C7 -117°; C5-C6-C7-O8 54°; C6-C7-O8-H19 37° | 0.00
2: C1-S2-C3-N4 -61°; S2-C3-N4-C5 -110°; N4-C5-C6-C7 93°; C5-C6-C7-O8 -73°; C6-C7-O8-H19 66° | 1.01
3: C1-S2-C3-N4 61°; S2-C3-N4-C5 84°; N4-C5-C6-C7 -159°; C5-C6-C7-O8 59°; C6-C7-O8-H19 55° | 8.67
4: C1-S2-C3-N4 60°; S2-C3-N4-C5 77°; N4-C5-C6-C7 -115°; C5-C6-C7-O8 -63°; C6-C7-O8-H19 173° | 9.31
5: C1-S2-C3-N4 63°; S2-C3-N4-C5 80°; N4-C5-C6-C7 -111°; C5-C6-C7-O8 -173°; C6-C7-O8-H19 -172° | 10.18